# Conformers, calculated (gas phase, atoms numbered as in the SMILES, hydrogens last, ±0.1 kcal/mol)

## NN[C@@H]1SCN[C@@]2(CCO)CCCC[C@H]12

| conformer | shape | relative energy (kcal/mol) |
| --- | --- | --- |
| 1 | H16-N1-N2-C3 80°; N1-N2-C3-S4 -71°; N6-C7-C8-C9 60°; C7-C8-C9-O10 -178°; C8-C9-O10-H27 61°; N2 on C3 axial; C8 on C7 axial; C11 on C7 equatorial; C14 on C15 equatorial; N6 on C7 equatorial; C8 on C7 axial; C3 on C15 equatorial | 0.00 |
| 2 | H16-N1-N2-C3 161°; N1-N2-C3-S4 41°; N6-C7-C8-C9 57°; C7-C8-C9-O10 -172°; C8-C9-O10-H27 -60°; N2 on C3 axial; C8 on C7 axial; C11 on C7 equatorial; C14 on C15 equatorial; N6 on C7 equatorial; C8 on C7 axial; C3 on C15 equatorial | 3.25 |
| 3 | H16-N1-N2-C3 102°; N1-N2-C3-S4 -140°; N6-C7-C8-C9 -174°; C7-C8-C9-O10 84°; C8-C9-O10-H27 -9°; N2 on C3 axial; C8 on C7 axial; C11 on C7 equatorial; C14 on C15 equatorial; N6 on C7 equatorial; C8 on C7 axial; C3 on C15 equatorial | 4.28 |
| 4 | H16-N1-N2-C3 -31°; N1-N2-C3-S4 38°; N6-C7-C8-C9 68°; C7-C8-C9-O10 -172°; C8-C9-O10-H27 68°; N2 on C3 axial; C8 on C7 axial; C11 on C7 equatorial; C14 on C15 equatorial; N6 on C7 equatorial; C8 on C7 axial; C3 on C15 equatorial | 4.56 |
| 5 | H16-N1-N2-C3 40°; N1-N2-C3-S4 -57°; N6-C7-C8-C9 68°; C7-C8-C9-O10 -168°; C8-C9-O10-H27 -178° | 4.86 |

## NN[C@@H]1SCN[C@]2(CCO)CCCC[C@@H]12

| conformer | shape | relative energy (kcal/mol) |
| --- | --- | --- |
| 1 | H16-N1-N2-C3 -85°; N1-N2-C3-S4 -62°; N6-C7-C8-C9 -57°; C7-C8-C9-O10 -84°; C8-C9-O10-H27 177°; N2 on C3 equatorial; C8 on C7 axial; C11 on C7 equatorial; C14 on C15 equatorial; N6 on C7 equatorial; C8 on C7 axial; C3 on C15 equatorial | 0.00 |
| 2 | H16-N1-N2-C3 161°; N1-N2-C3-S4 66°; N6-C7-C8-C9 -56°; C7-C8-C9-O10 -179°; C8-C9-O10-H27 -65°; N2 on C3 equatorial; C8 on C7 axial; C11 on C7 equatorial; C14 on C15 equatorial; N6 on C7 equatorial; C8 on C7 axial; C3 on C15 equatorial | 0.77 |
| 3 | H16-N1-N2-C3 -30°; N1-N2-C3-S4 -68°; N6-C7-C8-C9 -58°; C7-C8-C9-O10 -85°; C8-C9-O10-H27 177°; N2 on C3 equatorial; C8 on C7 axial; C11 on C7 equatorial; C14 on C15 equatorial; N6 on C7 equatorial; C8 on C7 axial; C3 on C15 equatorial | 2.66 |
| 4 | H16-N1-N2-C3 82°; N1-N2-C3-S4 -60°; N6-C7-C8-C9 -69°; C7-C8-C9-O10 60°; C8-C9-O10-H27 -65° | 2.96 |
| 5 | H16-N1-N2-C3 90°; N1-N2-C3-S4 -137°; N6-C7-C8-C9 -57°; C7-C8-C9-O10 -84°; C8-C9-O10-H27 176°; N2 on C3 equatorial; C8 on C7 axial; C11 on C7 equatorial; C14 on C15 equatorial; N6 on C7 equatorial; C8 on C7 axial; C3 on C15 equatorial | 4.04 |

## NN[C@@H]1SCN[C@]2(CCO)CCCC[C@H]12

| conformer | shape | relative energy (kcal/mol) |
| --- | --- | --- |
| 1 | H16-N1-N2-C3 32°; N1-N2-C3-S4 -63°; N6-C7-C8-C9 -70°; C7-C8-C9-O10 61°; C8-C9-O10-H27 174°; N2 on C3 equatorial; C8 on C7 axial; C11 on C7 equatorial; C14 on C15 axial; N6 on C7 axial; C8 on C7 equatorial; C3 on C15 equatorial; hydrogen bond N6-H···O10 2.25 Å | 0.00 |
| 2 | H16-N1-N2-C3 87°; N1-N2-C3-S4 -74°; N6-C7-C8-C9 -55°; C7-C8-C9-O10 176°; C8-C9-O10-H27 -179°; N2 on C3 equatorial; C8 on C7 axial; C11 on C7 equatorial; C14 on C15 axial; N6 on C7 axial; C8 on C7 equatorial; C3 on C15 equatorial | 0.28 |
| 3 | H16-N1-N2-C3 87°; N1-N2-C3-S4 -73°; N6-C7-C8-C9 -53°; C7-C8-C9-O10 175°; C8-C9-O10-H27 66°; N2 on C3 equatorial; C8 on C7 axial; C11 on C7 equatorial; C14 on C15 axial; N6 on C7 axial; C8 on C7 equatorial; C3 on C15 equatorial | 0.65 |
| 4 | H16-N1-N2-C3 85°; N1-N2-C3-S4 -74°; N6-C7-C8-C9 171°; C7-C8-C9-O10 176°; C8-C9-O10-H27 -59°; N2 on C3 equatorial; C8 on C7 axial; C11 on C7 equatorial; C14 on C15 axial; N6 on C7 axial; C8 on C7 equatorial; C3 on C15 equatorial | 1.20 |
| 5 | H16-N1-N2-C3 -153°; N1-N2-C3-S4 -166°; N6-C7-C8-C9 -71°; C7-C8-C9-O10 60°; C8-C9-O10-H27 176°; N2 on C3 equatorial; C8 on C7 axial; C11 on C7 equatorial; C14 on C15 axial; N6 on C7 axial; C8 on C7 equatorial; C3 on C15 equatorial; hydrogen bond N6-H···O10 2.24 Å | 3.15 |

## CCN1CC[C@@H](C(F)(F)F)CC1=O

| conformer | shape | relative energy (kcal/mol) |
| --- | --- | --- |
| 1 | C1-C2-N3-C4 80°; C5-C6-C7-F8 -61° | 0.00 |
| 2 | C1-C2-N3-C4 -75°; C5-C6-C7-F8 -58° | 2.21 |
| 3 | C1-C2-N3-C4 81°; C5-C6-C7-F8 58° | 2.23 |
| 4 | C1-C2-N3-C4 -77°; C5-C6-C7-F8 65° | 3.01 |
| 5 | C1-C2-N3-C4 77°; C5-C6-C7-F8 -54° | 3.11 |